Enthalpies of isomers (computed, isolated molecules, 298.15 K)

C7H15ClSi (±0.8 kJ/mol):

| isomer | relative enthalpy (kJ/mol) |
| --- | --- |
| C/C(=C/[Si](C)(C)C)CCl | 0 |
| C/C(=C\[Si](C)(C)C)CCl | 0 |

C10H18ClF3N2O (±1.1 kJ/mol):

| isomer | relative enthalpy (kJ/mol) |
| --- | --- |
| N[C@@H]1CCN(C(F)(F)F)[C@](Cl)(CCCO)CC1 | 0 |
| N[C@@H]1CCN(C(F)(F)F)[C@@](Cl)(CCCO)CC1 | 4 |

C6H9F2N (±1.7 kJ/mol):

| isomer | relative enthalpy (kJ/mol) |
| --- | --- |
| C=CC/C=N/CC(F)F | 0 |
| N/C=C\[C@@H]1C[C@H]1C(F)F | 3 |
| C=C(C)C/N=C/C(F)F | 3 |
| N/C=C(/C(F)F)C1CC1 | 5 |
| C=CCN/C=C/C(F)F | 10 |
| FC(F)[C@@H]1N[C@H]1C1CC1 | 71 |
| CN(C)C#CCC(F)F | 103 |
| CN(C)[C@@H]1C=C1C(F)F | 186 |

C12H16F3N3OS2 (±1.3 kJ/mol):

| isomer | relative enthalpy (kJ/mol) |
| --- | --- |
| CN(c1c[nH]cn1)[C@@H]1SCC[C@@H]2C[C@@H](OC(F)(F)F)S[C@H]21 | 0 |
| CN(c1c[nH]cn1)[C@@H]1SCC[C@@H]2C[C@H](OC(F)(F)F)S[C@H]21 | 3 |
| CN(c1c[nH]cn1)[C@@H]1SCC[C@@H]2C[C@H](OC(F)(F)F)S[C@@H]21 | 20 |
| CN(c1c[nH]cn1)[C@@H]1SCC[C@@H]2C[C@@H](OC(F)(F)F)S[C@@H]21 | 24 |

C12H19N5O2 (±1.2 kJ/mol):

| isomer | relative enthalpy (kJ/mol) |
| --- | --- |
| CC(=O)[C@@]1(C(=O)Nc2cn[nH]n2)CCC[C@H](N)CC1 | 0 |
| CC(=O)[C@@]1(C(=O)Nc2cn[nH]n2)CCC[C@@H](N)CC1 | 2 |

C12H14O2 (±1 kJ/mol):

| isomer | relative enthalpy (kJ/mol) |
| --- | --- |
| Cc1ccc(/C=C/CCC(=O)O)cc1 | 0 |
| Cc1ccc(/C=C\CCC(=O)O)cc1 | 9 |

C8H11F3O4 (±3 kJ/mol):

| isomer | relative enthalpy (kJ/mol) |
| --- | --- |
| COC(=O)[C@@H]1CCCO[C@@H]1OC(F)(F)F | 0 |
| O=C(OCOC(F)(F)F)OCC1CCC1 | 72 |

C10H14N4O2S2 (±1.2 kJ/mol):

| isomer | relative enthalpy (kJ/mol) |
| --- | --- |
| CC(=O)N[C@@]1(S)C[C@@H](N)[C@@H](Sc2cnccn2)O1 | 0 |
| CC(=O)N[C@@]1(S)C[C@@H](N)[C@H](Sc2cnccn2)O1 | 3 |
| CC(=O)N[C@@]1(S)C[C@H](N)[C@@H](Sc2cnccn2)O1 | 4 |
| CC(=O)N[C@@]1(S)C[C@H](N)[C@H](Sc2cnccn2)O1 | 8 |